Bonds broken and formed, calculated (gas phase, 298.15 K, bond dissociation enthalpies in kJ/mol, machine-learned potential, ±2 kJ/mol):

FCCCCc1cccs1 + O -> OCCCc1cccs1 + CF; broken C-C in FCCCCc1cccs1 385, O-H in O 496; formed C-O in OCCCc1cccs1 397, C-H in CF 423; ΔH 881 - 820 = 61 kJ/mol

Fc1ccc(CCCBr)cc1 + OO -> OCCBr + OCc1ccc(F)cc1; broken C-C in Fc1ccc(CCCBr)cc1 320, O-O in OO 210; formed C-O in OCCBr 389, C-O in OCc1ccc(F)cc1 337; ΔH 530 - 726 = -196 kJ/mol

N#CCCCCC(F)(F)F + OO -> OCCC(F)(F)F + N#CCCO; broken C-C in N#CCCCCC(F)(F)F 380, O-O in OO 210; formed C-O in OCCC(F)(F)F 395, C-O in N#CCCO 400; ΔH 590 - 795 = -205 kJ/mol